Tautomeric equilibria (computed, isolated molecules, 298.15 K, from a machine-learned potential, ±0.016 eV):

tautomer A	tautomer B	ΔH (A to B) (eV)	ΔG (A to B) (eV)
C=C(S)N(C)C	CC(=S)N(C)C	-0.699	-0.746
CB(C)CN=C(C)O	CB(C)CNC(C)=O	-0.635	-0.667
C=C(O)NCB(C)C	CB(C)CNC(C)=O	-1.036	-1.076
CC(O)=NC=CN(C)C	CC(=O)NC=CN(C)C	-0.454	-0.466
C=C(O)NC=CN(C)C	CC(=O)NC=CN(C)C	-1.121	-1.145